Isomers (computed, isolated molecules, 298.15 K, ±0.2 kcal/mol)

C11H12O2

isomer: enthalpy above the lowest of these (kcal/mol)
- C(=C(\c1ccco1)C1CC1)/[C@@H]1CO1: 0.0
- C(=C(/c1ccco1)C1CC1)/[C@@H]1CO1: 0.4

C8H10O3S2

- CS(=O)(=O)/C=C(\O)Cc1cccs1: 0.0
- CS(=O)(=O)/C=C(/O)Cc1cccs1: 6.9